Geometry and vibrations of C=C[C@@H]1C[C@H]1/C=C\C(F)F, C8H10F2 (computed, gas phase, Å, at the energy minimum)

20
C=C[C@@H]1C[C@H]1/C=C\C(F)F
F -0.843 -1.109 -2.435
F -0.828 -3.057 -1.450
H 0.241 -1.505 -0.814
C -0.746 -1.719 -1.216
C -0.489 0.166 1.148
C 1.852 0.784 0.280
H 2.304 0.694 -1.777
H -2.836 -1.728 -0.601
C -1.876 -1.303 -0.340
H 0.011 0.954 -0.852
C -0.401 1.662 1.193
C 0.390 0.901 0.160
H -1.253 2.224 0.840
H 3.745 0.585 -0.624
H 2.254 0.768 1.288
C -1.749 -0.486 0.707
C 2.679 0.681 -0.762
H 0.144 2.112 2.010
H -2.634 -0.274 1.298
H 0.037 -0.349 1.944

Frequencies (harmonic, cm-1): 40, 50, 67, 132, 170, 211, 262, 341, 378, 427, 442, 529, 590, 665, 685, 757, 814, 840, 920, 928, 955, 998, 1006, 1013, 1035, 1067, 1080, 1120, 1121, 1142, 1150, 1224, 1236, 1250, 1310, 1328, 1366, 1394, 1407, 1462, 1475, 1505, 1691, 1713, 3133, 3138, 3139, 3143, 3148, 3150, 3168, 3190, 3236, 3243
Zero-point energy: 424.6 kJ/mol
Entropy at 298.15 K (vibrations below 60 cm^-1 counted as 60): 421.5 J/(mol K)
Rotational constants (GHz): 1.745, 0.905, 0.682